Reaction energies, calculated (isolated molecules, 298.15 K, ±0.03 eV)

reaction: reaction enthalpy (eV) | Gibbs energy of reaction (eV)
- COc1ccnc(C(=O)O)n1 + CN -> CNC(=O)c1nccc(OC)n1 + O: -0.411 | -0.396
- COc1ccnc(C(=O)O)n1 + O[N+](=O)[O-] -> COc1cc([N+](=O)[O-])nc(C(=O)O)n1 + O: -1.080 | -1.023
- COc1ccnc(C(C)C)n1 + ClCl -> CC(C)c1nccc(OCCl)n1 + Cl: -1.259 | -1.231
- COc1ccnc(C(C)C)n1 + O[N+](=O)[O-] -> COc1cc([N+](=O)[O-])nc(C(C)C)n1 + O: -1.190 | -1.131